Geometry and vibrations, computed (gas phase, Å, at the energy minimum):

COc1nc(Cc2ccccc2)cs1, C11H11NOS

Frequencies (harmonic, cm-1): 27, 28, 60, 108, 159, 164, 200, 228, 289, 330, 334, 411, 420, 473, 564, 572, 585, 628, 642, 651, 712, 740, 774, 787, 846, 860, 875, 932, 944, 987, 988, 1005, 1020, 1036, 1050, 1100, 1158, 1172, 1185, 1197, 1198, 1218, 1230, 1281, 1290, 1333, 1362, 1388, 1464, 1483, 1488, 1493, 1509, 1535, 1575, 1584, 1633, 1656, 3038, 3059, 3079, 3140, 3170, 3172, 3178, 3186, 3195, 3206, 3259
Zero-point energy: 518.3 kJ/mol
Entropy at 298.15 K (vibrations below 60 cm^-1 counted as 60): 467.9 J/(mol K)
Rotational constants (GHz): 1.754, 0.283, 0.266

25
C11H11NOS
C -2.216 -0.294 1.210
H -4.289 0.111 1.584
C 0.853 0.348 -0.048
H -5.071 -1.086 -0.437
C 0.191 -0.796 0.661
S 1.415 2.377 -1.470
H -0.778 1.287 -1.172
C -3.089 -1.636 -1.057
C 2.618 1.551 -0.538
H 4.840 0.239 -0.115
H 4.498 1.303 1.260
C 0.257 1.240 -0.880
N 2.214 0.532 0.147
H 5.752 1.766 0.072
O 3.868 2.011 -0.586
H 0.360 -0.680 1.734
C -1.280 -0.899 0.373
C -1.732 -1.569 -0.763
C -3.575 -0.360 0.922
C 4.797 1.274 0.215
H 0.698 -1.717 0.366
H -1.013 -2.040 -1.422
H -1.876 0.231 2.094
H -3.424 -2.162 -1.940
C -4.015 -1.032 -0.213

COc1nc(F)cs1, C4H4FNOS

Frequencies (harmonic, cm-1): 105, 172, 206, 250, 287, 415, 440, 561, 577, 597, 676, 708, 809, 867, 1017, 1035, 1169, 1186, 1224, 1295, 1389, 1465, 1495, 1509, 1581, 1612, 3064, 3147, 3186, 3285
Zero-point energy: 211.3 kJ/mol
Entropy at 298.15 K (vibrations below 60 cm^-1 counted as 60): 355.6 J/(mol K)
Rotational constants (GHz): 2.828, 1.490, 0.982

12
C4H4FNOS
C 0.110 1.741 -0.554
C -0.582 -2.207 -0.188
H -0.615 -3.211 0.216
C 0.219 -0.137 0.491
S 1.009 0.901 1.627
N -0.203 0.417 -0.603
O 0.090 -1.421 0.804
H -0.029 -2.182 -1.124
H -1.585 -1.821 -0.353
C 0.755 2.217 0.534
H 1.077 3.220 0.743
F -0.246 2.484 -1.591

COc1nc(N)cs1, C4H6N2OS

Frequencies (harmonic, cm-1): 103, 174, 205, 224, 269, 278, 391, 427, 558, 573, 604, 640, 665, 732, 797, 869, 1015, 1040, 1117, 1185, 1201, 1225, 1297, 1417, 1466, 1494, 1510, 1575, 1614, 1656, 3060, 3140, 3179, 3263, 3568, 3674
Zero-point energy: 276.4 kJ/mol
Entropy at 298.15 K (vibrations below 60 cm^-1 counted as 60): 365.5 J/(mol K)
Rotational constants (GHz): 2.807, 1.525, 0.995

14
C4H6N2OS
N 1.603 0.520 1.907
H 1.658 -0.464 2.110
C -1.828 -1.697 -0.899
C -0.519 0.219 -0.813
H -2.589 -2.105 -1.554
H 1.729 2.716 0.033
H -2.224 -1.536 0.102
H 2.498 0.971 1.994
C 1.088 1.862 -0.095
O -1.450 -0.450 -1.489
H -0.970 -2.362 -0.841
S 0.003 1.740 -1.439
N 0.041 -0.178 0.285
C 0.960 0.765 0.699

COc1nc(O)cs1, C4H5NO2S

Frequencies (harmonic, cm-1): 102, 175, 207, 244, 279, 347, 406, 433, 560, 575, 608, 674, 704, 806, 868, 1016, 1040, 1158, 1185, 1223, 1246, 1300, 1412, 1465, 1495, 1510, 1574, 1654, 3060, 3142, 3182, 3281, 3832
Zero-point energy: 243.8 kJ/mol
Entropy at 298.15 K (vibrations below 60 cm^-1 counted as 60): 361.0 J/(mol K)
Rotational constants (GHz): 2.833, 1.525, 0.998

13
C4H5NO2S
S -0.490 0.091 -2.161
H -1.179 1.147 1.899
O 2.724 -0.546 -0.161
C -1.845 0.376 1.520
H -1.535 -0.591 1.909
C 1.495 -0.302 -0.659
H 2.640 -0.534 0.797
O -1.822 0.364 0.089
N 0.464 -0.094 0.225
C 1.197 -0.246 -1.980
H 1.851 -0.377 -2.822
H -2.873 0.589 1.787
C -0.627 0.123 -0.442